**Bond dissociation enthalpy by substituent (calculated, isolated molecules, 298.15 K, from a machine-learned potential, ±2 kJ/mol)**

substituent: molecule, product, bond dissociation enthalpy (kJ/mol)
- acetoxy: COCOCOC(C)=O, COC[O] + [CH2]OC(C)=O, 365
- trimethylsilyl: COCOC[Si](C)(C)C, COC[O] + [CH2][Si](C)(C)C, 333
- methylthio: COCOCSC, COC[O] + [CH2]SC, 329
- nitro: COCOC[N+](=O)[O-], COC[O] + [CH2][N+](=O)[O-], 359
- mercapto: COCOCS, COC[O] + [CH2]S, 333

- acetyl: CSCC(C)(C)C(C)=O, [CH2]C(C)(CSC)C(C)=O + [H], 425
- benzyl: CSCC(C)(C)Cc1ccccc1, [CH2]C(C)(CSC)Cc1ccccc1 + [H], 429
- H: CSCC(C)C, [CH2]C(C)CSC + [H], 426
- formyl: CSCC(C)(C)C=O, [CH2]C(C)(C=O)CSC + [H], 425
- methoxy: COC(C)(C)CSC, [CH2]C(C)(CSC)OC + [H], 426

- ethyl: CCc1cscc1Cl, CCc1[c]scc1Cl + [H], 492
- aminomethyl: NCc1cscc1Cl, NCc1[c]scc1Cl + [H], 492
- nitro: O=[N+]([O-])c1cscc1Cl, O=[N+]([O-])c1[c]scc1Cl + [H], 504
- dimethylamino: CN(C)c1cscc1Cl, CN(C)c1[c]scc1Cl + [H], 493
- bromo: Clc1cscc1Br, Clc1cs[c]c1Br + [H], 499